## Computed enthalpies of isomers (gas phase, 298.15 K)

### C7H14N2O2 (±0.9 kJ/mol)

{"isomer": "C/N=C(/CNC(C)=O)COC", "enthalpy_above_the_lowest_of_these_kj_per_mol": 0}
{"isomer": "C/N=C(\\CNC(C)=O)COC", "enthalpy_above_the_lowest_of_these_kj_per_mol": 4}

### C10H14O (±2 kJ/mol)

{"isomer": "C#C[C@H]1CCC[C@H](C(C)=O)C1", "enthalpy_above_the_lowest_of_these_kj_per_mol": 0}
{"isomer": "C=C/C=C(\\CC)C(=O)CC=C", "enthalpy_above_the_lowest_of_these_kj_per_mol": 16}
{"isomer": "C=C(C)/C=C/[C@H](C=O)C(=C)C", "enthalpy_above_the_lowest_of_these_kj_per_mol": 29}
{"isomer": "C=C/C(=C\\CC(C)=O)C1CC1", "enthalpy_above_the_lowest_of_these_kj_per_mol": 48}
{"isomer": "C=CC/C=C/[C@H](C=O)C(=C)C", "enthalpy_above_the_lowest_of_these_kj_per_mol": 60}
{"isomer": "CC#CC1=CCC[C@H]1CCO", "enthalpy_above_the_lowest_of_these_kj_per_mol": 60}
{"isomer": "C#CCC1=CCC[C@H]1CCO", "enthalpy_above_the_lowest_of_these_kj_per_mol": 88}
{"isomer": "CC#CCC(=C=O)C(C)(C)C", "enthalpy_above_the_lowest_of_these_kj_per_mol": 91}

### C8H13NOS (±0.9 kJ/mol)

{"isomer": "C=C[C@H](C)S/C=C\\NC(C)=O", "enthalpy_above_the_lowest_of_these_kj_per_mol": 0}
{"isomer": "C=C[C@H](C)S/C=C/NC(C)=O", "enthalpy_above_the_lowest_of_these_kj_per_mol": 13}